# Computed enthalpies of isomers of C11H10O2 (isolated molecules, 298.15 K, ±0.2 kcal/mol)

isomer,relative enthalpy (kcal/mol)
O=C(O)/C=C\C=C/c1ccccc1,4.3
O=C(O)/C=C/C=C\c1ccccc1,2.6
O=C(O)/C=C\C=C\c1ccccc1,1.0
O=C(O)/C=C/C=C/c1ccccc1,0.0